**Effects of one substituent (computed, gas phase, 298.15 K, machine-learned potential, ±0.5 kcal/mol)**

Bond dissociation enthalpy

substituent,molecule,product,bond dissociation enthalpy (kcal/mol)
carbamoyl,N#Cc1c[nH]c2cc(C(N)=O)ccc12,N#CC1=C[N]c2cc(C(N)=O)ccc21 + [H],94.5
isopropyl,CC(C)c1ccc2c(C#N)c[nH]c2c1,CC(C)c1ccc2c(c1)[N]C=C2C#N + [H],92.0
methyl,Cc1ccc2c(C#N)c[nH]c2c1,Cc1ccc2c(c1)[N]C=C2C#N + [H],92.2
dimethylamino,CN(C)c1ccc2c(C#N)c[nH]c2c1,CN(C)c1ccc2c(c1)[N]C=C2C#N + [H],86.0
mercapto,N#Cc1c[nH]c2cc(S)ccc12,N#CC1=C[N]c2cc(S)ccc21 + [H],90.9

substituent,molecule,product,bond dissociation enthalpy (kcal/mol)
isopropyl,CC(C)CNC(=O)C(N)CN,CC(C)CN[C]=O + N[CH]CN,84.0
tert-butyl,CC(C)(C)CNC(=O)C(N)CN,CC(C)(C)CN[C]=O + N[CH]CN,83.9
acetoxy,CC(=O)OCNC(=O)C(N)CN,CC(=O)OCN[C]=O + N[CH]CN,83.0
methylthio,CSCNC(=O)C(N)CN,CSCN[C]=O + N[CH]CN,83.0
H,CNC(=O)C(N)CN,CN[C]=O + N[CH]CN,83.7

Deprotonation enthalpy

substituent,molecule,product,deprotonation enthalpy (kcal/mol)
H,N#CCCCCO,N#CCCCC[O-],364.9
methyl,CC(CO)CCC#N,CC(C[O-])CCC#N,362.9
4-aminophenyl,N#CCCC(CO)c1ccc(N)cc1,N#CCCC(C[O-])c1ccc(N)cc1,361.3
methoxy,COC(CO)CCC#N,COC(C[O-])CCC#N,362.7
dihydroxyboryl,N#CCCC(CO)B(O)O,N#CCCC(C[O-])B(O)O,362.3